## Geometry, calculated (isolated molecules, Å, at the energy minimum)

### CC(C)(C)[C@H]1[C@H]2CCCC[C@H]2NC[C@H]1C(N)=O, C14H26N2O

43
CC(C)(C)[C@H]1[C@H]2CCCC[C@H]2NC[C@H]1C(N)=O
C -2.719 -0.385 -0.554
C -1.893 -0.946 0.610
C -2.744 -0.794 1.876
C -1.673 -2.444 0.377
C -0.510 -0.276 0.862
C 0.641 -0.661 -0.102
C 0.441 -0.389 -1.597
C 1.678 -0.745 -2.417
C 2.911 -0.016 -1.908
C 3.150 -0.383 -0.450
C 1.953 -0.066 0.436
N 1.811 1.381 0.600
C 0.855 1.673 1.664
C -0.549 1.230 1.249
C -1.179 2.246 0.299
N -0.377 2.742 -0.673
O -2.329 2.627 0.454
H -3.614 -1.000 -0.670
H -2.187 -0.403 -1.502
H -3.043 0.633 -0.360
H -3.667 -1.365 1.769
H -2.216 -1.172 2.755
H -3.020 0.245 2.051
H -1.068 -2.884 1.173
H -2.634 -2.958 0.362
H -1.179 -2.642 -0.575
H -0.188 -0.736 1.809
H 0.766 -1.744 -0.004
H 0.173 0.652 -1.772
H -0.394 -0.989 -1.955
H 1.499 -0.513 -3.468
H 1.855 -1.824 -2.357
H 3.787 -0.274 -2.506
H 2.765 1.063 -1.999
H 3.350 -1.456 -0.381
H 4.034 0.126 -0.055
H 2.128 -0.526 1.423
H 2.713 1.775 0.841
H 0.865 2.744 1.869
H 1.120 1.148 2.593
H -1.182 1.305 2.132
H -0.731 3.503 -1.224
H 0.603 2.496 -0.672

Rotational constants (GHz): 0.645, 0.417, 0.341

### CC(C)(C)[C@H]1[C@@H]2CCCC[C@H]2NC[C@H]1C(N)=O, C14H26N2O

43
CC(C)(C)[C@H]1[C@@H]2CCCC[C@H]2NC[C@H]1C(N)=O
C 2.520 -1.212 -1.114
C 2.098 -0.290 0.040
C 3.238 0.731 0.168
C 2.022 -1.090 1.343
C 0.754 0.437 -0.295
C -0.560 -0.370 -0.138
C -0.583 -1.735 -0.833
C -1.926 -2.445 -0.688
C -3.068 -1.599 -1.226
C -3.071 -0.248 -0.530
C -1.735 0.463 -0.679
N -1.817 1.743 0.016
C -0.614 2.542 -0.173
C 0.602 1.819 0.403
C 0.594 1.807 1.933
N -0.581 1.485 2.528
O 1.595 2.077 2.579
H 3.513 -1.612 -0.905
H 2.581 -0.648 -2.047
H 1.857 -2.055 -1.275
H 3.305 1.351 -0.729
H 4.183 0.194 0.264
H 3.124 1.374 1.036
H 2.984 -1.569 1.530
H 1.265 -1.873 1.302
H 1.806 -0.447 2.195
H 0.826 0.693 -1.362
H -0.741 -0.537 0.929
H -0.352 -1.607 -1.896
H 0.188 -2.377 -0.417
H -1.886 -3.408 -1.200
H -2.105 -2.657 0.371
H -4.025 -2.103 -1.082
H -2.940 -1.456 -2.303
H -3.273 -0.381 0.537
H -3.863 0.391 -0.929
H -1.542 0.620 -1.756
H -2.627 2.252 -0.313
H -0.416 2.734 -1.237
H -0.750 3.505 0.322
H 1.472 2.419 0.149
H -1.419 1.475 1.959
H -0.629 1.603 3.525

Rotational constants (GHz): 0.640, 0.422, 0.312

### CC(C)(C)[C@H]1[C@@H]2CCCC[C@H]2NC[C@@H]1C(N)=O, C14H26N2O

43
CC(C)(C)[C@H]1[C@@H]2CCCC[C@H]2NC[C@@H]1C(N)=O
C 2.435 -0.585 -0.567
C 1.824 0.164 0.623
C 2.320 1.616 0.659
C 2.427 -0.489 1.876
C 0.246 0.137 0.596
C -0.343 0.148 -0.841
C -0.004 1.414 -1.636
C -0.580 1.392 -3.049
C -2.087 1.191 -3.036
C -2.429 -0.068 -2.256
C -1.866 -0.024 -0.844
N -2.210 -1.256 -0.156
C -1.872 -1.142 1.246
C -0.351 -1.027 1.413
C -0.179 -0.841 2.913
N -0.027 -1.991 3.626
O -0.287 0.242 3.458
H 2.096 -1.623 -0.591
H 3.521 -0.597 -0.465
H 2.200 -0.135 -1.528
H 1.971 2.215 -0.176
H 3.411 1.636 0.652
H 1.980 2.095 1.578
H 2.103 0.002 2.790
H 3.513 -0.398 1.820
H 2.200 -1.553 1.941
H -0.097 1.048 1.100
H 0.047 -0.720 -1.383
H -0.390 2.285 -1.096
H 1.071 1.546 -1.709
H -0.319 2.316 -3.566
H -0.115 0.573 -3.609
H -2.478 1.128 -4.052
H -2.564 2.054 -2.563
H -2.016 -0.946 -2.762
H -3.512 -0.208 -2.204
H -2.302 0.849 -0.324
H -3.202 -1.431 -0.254
H -2.328 -0.257 1.714
H -2.228 -2.024 1.779
H 0.089 -1.976 1.092
H 0.215 -2.850 3.172
H 0.113 -1.911 4.617

Rotational constants (GHz): 0.694, 0.373, 0.279

### CC(C)(C)[C@H]1[C@@H]2CCCC[C@@H]2NC[C@H]1C(N)=O, C14H26N2O

43
CC(C)(C)[C@H]1[C@@H]2CCCC[C@@H]2NC[C@H]1C(N)=O
C -2.624 -1.563 -0.461
C -1.089 -1.546 -0.424
C -0.704 -2.610 0.614
C -0.564 -1.967 -1.798
C -0.576 -0.134 0.010
C 0.926 0.169 -0.225
C 1.954 -0.834 0.314
C 2.019 -0.879 1.837
C 2.366 0.496 2.393
C 1.379 1.541 1.884
C 1.315 1.544 0.353
N 0.455 2.591 -0.201
C -0.963 2.359 0.061
C -1.420 1.042 -0.567
C -1.503 1.139 -2.092
N -0.453 1.722 -2.720
O -2.473 0.719 -2.706
H -2.962 -2.586 -0.633
H -3.027 -0.937 -1.252
H -3.038 -1.239 0.497
H 0.364 -2.777 0.704
H -1.161 -3.561 0.334
H -1.089 -2.340 1.600
H -0.879 -1.277 -2.579
H -0.964 -2.951 -2.051
H 0.523 -2.039 -1.818
H -0.768 -0.083 1.089
H 1.071 0.228 -1.306
H 1.793 -1.824 -0.104
H 2.934 -0.513 -0.055
H 1.059 -1.204 2.246
H 2.761 -1.614 2.155
H 3.376 0.768 2.072
H 2.373 0.482 3.483
H 1.671 2.538 2.224
H 0.393 1.340 2.308
H 2.327 1.758 -0.008
H 0.729 3.489 0.175
H -1.196 2.321 1.132
H -1.527 3.189 -0.366
H -2.452 0.891 -0.259
H -0.565 1.910 -3.700
H 0.209 2.244 -2.158

Rotational constants (GHz): 0.644, 0.455, 0.325

### C#C[C@H]1OC[C@](F)([C@H](O)OC(=O)c2cnoc2)[C@H]1F, C11H9F2NO5

28
C#C[C@H]1OC[C@](F)([C@H](O)OC(=O)c2cnoc2)[C@H]1F
C 2.321 4.030 -1.201
C 2.332 2.842 -1.398
C 2.355 1.392 -1.614
O 3.285 0.725 -0.777
C 2.704 0.661 0.522
C 1.190 0.560 0.315
F 0.553 1.601 0.955
C 0.580 -0.719 0.853
O 1.246 -1.794 0.299
O -0.799 -0.689 0.457
C -1.539 -1.691 0.959
O -1.083 -2.584 1.636
C -2.941 -1.564 0.581
C -4.016 -2.432 0.911
N -5.144 -2.018 0.407
O -4.834 -0.839 -0.286
C -3.533 -0.595 -0.167
C 1.041 0.713 -1.209
F -0.078 1.415 -1.555
H 2.307 5.077 -1.029
H 2.631 1.170 -2.642
H 2.904 1.574 1.085
H 3.130 -0.201 1.026
H 0.609 -0.729 1.944
H 0.922 -2.581 0.750
H -3.991 -3.334 1.498
H -3.151 0.285 -0.654
H 0.999 -0.274 -1.667

Rotational constants (GHz): 0.842, 0.207, 0.180

### C#C[C@H]1OC[C@](F)([C@H](O)OC(=O)c2cnoc2)[C@@H]1F, C11H9F2NO5

28
C#C[C@H]1OC[C@](F)([C@H](O)OC(=O)c2cnoc2)[C@@H]1F
C -0.628 2.384 4.503
C -0.198 1.369 4.019
C 0.350 0.137 3.448
O -0.684 -0.710 2.949
C -0.617 -0.799 1.529
C 0.332 0.294 1.079
F -0.351 1.490 0.995
C 1.032 0.026 -0.233
O 1.849 1.092 -0.533
O -0.023 -0.135 -1.203
C 0.412 -0.503 -2.420
O 1.578 -0.673 -2.691
C -0.695 -0.663 -3.358
C -2.089 -0.444 -3.176
N -2.766 -0.698 -4.260
O -1.814 -1.101 -5.208
C -0.608 -1.069 -4.652
C 1.279 0.403 2.267
F 2.192 -0.636 2.183
H -1.019 3.277 4.924
H 0.903 -0.407 4.215
H -1.609 -0.650 1.110
H -0.235 -1.780 1.237
H 1.582 -0.914 -0.187
H 2.395 0.822 -1.280
H -2.606 -0.106 -2.294
H 0.224 -1.355 -5.270
H 1.813 1.347 2.306

Rotational constants (GHz): 0.890, 0.183, 0.168